# Bond lengths and angles, calculated (gas phase, atoms numbered as in the SMILES, hydrogens last)

## C[C@@H]1CC[C@@H]2S[C@@H](CO)CC[C@H](Cl)[C@]12N

bond: length (Å)
C1-C2: 1.519
C2-C3: 1.540
C3-C4: 1.544
C4-C5: 1.532
C5-S6: 1.806
S6-C7: 1.814
C7-C8: 1.523
C8-O9: 1.410
C7-C10: 1.523
C10-C11: 1.528
C11-C12: 1.532
C12-Cl13: 1.811
C12-C14: 1.552
C14-N15: 1.462
C14-C2: 1.548
C14-C5: 1.538
C1-H16: 1.092
C1-H17: 1.089
C1-H18: 1.090
C2-H19: 1.093
C3-H20: 1.088
C3-H21: 1.089
C4-H22: 1.087
C4-H23: 1.088
C5-H24: 1.093
C7-H25: 1.088
C8-H26: 1.090
C8-H27: 1.097
O9-H28: 0.963
C10-H29: 1.092
C10-H30: 1.094
C11-H31: 1.091
C11-H32: 1.089
C12-H33: 1.090
N15-H34: 1.013
N15-H35: 1.013

angle: value (degrees)
C1-C2-C3: 114.7
C1-C2-C14: 116.9
C3-C2-C14: 106.3
C2-C3-C4: 106.2
C3-C4-C5: 104.6
C4-C5-S6: 117.8
C4-C5-C14: 106.8
S6-C5-C14: 117.2
C5-S6-C7: 102.0
S6-C7-C8: 107.5
S6-C7-C10: 113.9
C8-C7-C10: 111.1
C7-C8-O9: 112.7
C7-C10-C11: 116.5

## C[C@@H]1CC[C@@H]2S[C@@](Cl)(CCO)CCC[C@H]2C1

bond: length (Å)
C1-C2: 1.520
C2-C3: 1.535
C3-C4: 1.537
C4-C5: 1.525
C5-S6: 1.819
S6-C7: 1.827
C7-Cl8: 1.810
C7-C9: 1.528
C9-C10: 1.523
C10-O11: 1.417
C7-C12: 1.529
C12-C13: 1.529
C13-C14: 1.531
C14-C15: 1.527
C15-C16: 1.543
C16-C2: 1.524
C15-C5: 1.540
C1-H17: 1.090
C1-H18: 1.092
C1-H19: 1.091
C2-H20: 1.096
C3-H21: 1.093
C3-H22: 1.091
C4-H23: 1.093
C4-H24: 1.090
C5-H25: 1.093
C9-H26: 1.093
C9-H27: 1.093
C10-H28: 1.088
C10-H29: 1.093
O11-H30: 0.964
C12-H31: 1.091
C12-H32: 1.093
C13-H33: 1.091
C13-H34: 1.092
C14-H35: 1.097
C14-H36: 1.092
C15-H37: 1.093
C16-H38: 1.092
C16-H39: 1.094

angle: value (degrees)
C1-C2-C3: 111.2
C1-C2-C16: 112.1
C3-C2-C16: 109.0
C2-C3-C4: 112.6
C3-C4-C5: 110.2
C4-C5-S6: 109.4
C4-C5-C15: 110.4
S6-C5-C15: 110.4
C5-S6-C7: 101.9
S6-C7-Cl8: 103.1
S6-C7-C9: 113.7
S6-C7-C12: 113.6
Cl8-C7-C9: 108.2
Cl8-C7-C12: 108.1

## C[C@@H]1CC[C@@H]2S[C@](Cl)(CCO)CCC[C@@H]2C1

bond: length (Å)
C1-C2: 1.526
C2-C3: 1.528
C3-C4: 1.524
C4-C5: 1.531
C5-S6: 1.822
S6-C7: 1.816
C7-Cl8: 1.811
C7-C9: 1.536
C9-C10: 1.525
C10-O11: 1.416
C7-C12: 1.530
C12-C13: 1.524
C13-C14: 1.529
C14-C15: 1.535
C15-C16: 1.539
C16-C2: 1.529
C15-C5: 1.532
C1-H17: 1.091
C1-H18: 1.091
C1-H19: 1.088
C2-H20: 1.093
C3-H21: 1.094
C3-H22: 1.092
C4-H23: 1.092
C4-H24: 1.092
C5-H25: 1.092
C9-H26: 1.093
C9-H27: 1.092
C10-H28: 1.092
C10-H29: 1.088
O11-H30: 0.961
C12-H31: 1.093
C12-H32: 1.093
C13-H33: 1.092
C13-H34: 1.092
C14-H35: 1.093
C14-H36: 1.091
C15-H37: 1.090
C16-H38: 1.093
C16-H39: 1.094

angle: value (degrees)
C1-C2-C3: 112.1
C1-C2-C16: 113.8
C3-C2-C16: 109.0
C2-C3-C4: 111.6
C3-C4-C5: 111.2
C4-C5-S6: 103.9
C4-C5-C15: 112.8
S6-C5-C15: 116.4
C5-S6-C7: 109.1
S6-C7-Cl8: 112.0
S6-C7-C9: 106.8
S6-C7-C12: 112.5
Cl8-C7-C9: 107.5
Cl8-C7-C12: 109.5

## C[C@@H]1CC[C@@H]2SC[C@@H](C=O)C[C@]12C(=O)O

bond: length (Å)
C1-C2: 1.518
C2-C3: 1.542
C3-C4: 1.544
C4-C5: 1.535
C5-S6: 1.800
S6-C7: 1.804
C7-C8: 1.519
C8-C9: 1.516
C9=O10: 1.206
C8-C11: 1.535
C11-C12: 1.533
C12-C13: 1.510
C13=O14: 1.206
C13-O15: 1.347
C12-C2: 1.553
C12-C5: 1.537
C1-H16: 1.090
C1-H17: 1.090
C1-H18: 1.090
C2-H19: 1.093
C3-H20: 1.091
C3-H21: 1.089
C4-H22: 1.088
C4-H23: 1.089
C5-H24: 1.090
C7-H25: 1.088
C7-H26: 1.090
C8-H27: 1.100
C9-H28: 1.102
C11-H29: 1.092
C11-H30: 1.090
O15-H31: 0.966

angle: value (degrees)
C1-C2-C3: 114.2
C1-C2-C12: 115.9
C3-C2-C12: 103.7
C2-C3-C4: 106.3
C3-C4-C5: 104.8
C4-C5-S6: 117.4
C4-C5-C12: 104.2
S6-C5-C12: 114.2
C5-S6-C7: 99.1
S6-C7-C8: 113.0
C7-C8-C9: 112.5
C7-C8-C11: 114.0
C9-C8-C11: 113.9
C8-C9-O10: 123.8

## C[C@@H]1CC[C@H]2SC[C@@H](C=O)C[C@@]12C(=O)O

bond: length (Å)
C1-C2: 1.524
C2-C3: 1.550
C3-C4: 1.544
C4-C5: 1.532
C5-S6: 1.805
S6-C7: 1.803
C7-C8: 1.530
C8-C9: 1.509
C9=O10: 1.206
C8-C11: 1.520
C11-C12: 1.533
C12-C13: 1.514
C13=O14: 1.205
C13-O15: 1.347
C12-C2: 1.555
C12-C5: 1.537
C1-H16: 1.090
C1-H17: 1.089
C1-H18: 1.090
C2-H19: 1.091
C3-H20: 1.089
C3-H21: 1.089
C4-H22: 1.088
C4-H23: 1.089
C5-H24: 1.089
C7-H25: 1.092
C7-H26: 1.091
C8-H27: 1.095
C9-H28: 1.106
C11-H29: 1.091
C11-H30: 1.089
O15-H31: 0.966

angle: value (degrees)
C1-C2-C3: 111.2
C1-C2-C12: 114.7
C3-C2-C12: 103.4
C2-C3-C4: 107.1
C3-C4-C5: 105.1
C4-C5-S6: 116.2
C4-C5-C12: 104.0
S6-C5-C12: 114.7
C5-S6-C7: 99.3
S6-C7-C8: 112.1
C7-C8-C9: 107.6
C7-C8-C11: 112.0
C9-C8-C11: 111.6
C8-C9-O10: 124.7

## C[C@@H]1CC[C@H]2SC[C@@H](C=O)C[C@]12C(=O)O

bond: length (Å)
C1-C2: 1.525
C2-C3: 1.553
C3-C4: 1.547
C4-C5: 1.525
C5-S6: 1.799
S6-C7: 1.811
C7-C8: 1.525
C8-C9: 1.517
C9=O10: 1.206
C8-C11: 1.543
C11-C12: 1.530
C12-C13: 1.520
C13=O14: 1.206
C13-O15: 1.345
C12-C2: 1.562
C12-C5: 1.534
C1-H16: 1.089
C1-H17: 1.089
C1-H18: 1.091
C2-H19: 1.092
C3-H20: 1.090
C3-H21: 1.087
C4-H22: 1.086
C4-H23: 1.088
C5-H24: 1.095
C7-H25: 1.091
C7-H26: 1.088
C8-H27: 1.100
C9-H28: 1.101
C11-H29: 1.091
C11-H30: 1.090
O15-H31: 0.966

angle: value (degrees)
C1-C2-C3: 111.2
C1-C2-C12: 113.6
C3-C2-C12: 104.5
C2-C3-C4: 107.9
C3-C4-C5: 104.3
C4-C5-S6: 116.6
C4-C5-C12: 107.0
S6-C5-C12: 111.7
C5-S6-C7: 94.6
S6-C7-C8: 114.3
C7-C8-C9: 112.1
C7-C8-C11: 115.4
C9-C8-C11: 114.1
C8-C9-O10: 123.8